Calculated acidities (gas phase, 298.15 K, ±0.7 kcal/mol)

C#CC#Cc1ncns1

ion formed	atom	deprotonation enthalpy (kcal/mol)
[C-]#CC#Cc1ncns1	C	350.7

C#CC(=C(CCC(Br)N1CCC1)c1nnco1)c1nnc(SC)s1

ion formed	atom	deprotonation enthalpy (kcal/mol)
[C-]#CC(=C(CCC(Br)N1CCC1)c1nnco1)c1nnc(SC)s1	C	349.0

C#CC(=NO)n1nnc(C(C)C(N(C)CF)P(C)C)c1C#N

ion formed	atom	deprotonation enthalpy (kcal/mol)
C#CC(=N[O-])n1nnc(C(C)C(N(C)CF)P(C)C)c1C#N	O	326.8
[C-]#CC(=NO)n1nnc(C(C)C(N(C)CF)P(C)C)c1C#N	C	351.8

C#CC(=O)C(C)C1(N(C)c2nnsc2C(C)=O)NCCC1[N+](=O)[O-]

ion formed	atom	deprotonation enthalpy (kcal/mol)
C#CC(=O)C(C)C1(N(C)c2nnsc2C(C)=O)NCC[C-]1[N+](=O)[O-]	C	333.4
C#CC(=O)C(C)C1(N(C)c2nnsc2C([CH2-])=O)NCCC1[N+](=O)[O-]	C	333.8
C#CC(=O)[C-](C)C1(N(C)c2nnsc2C(C)=O)NCCC1[N+](=O)[O-]	C	336.4
[C-]#CC(=O)C(C)C1(N(C)c2nnsc2C(C)=O)NCCC1[N+](=O)[O-]	C	348.3

C#CC(=O)c1ccc(CNc2nccc(C(=O)O)n2)cc1

ion formed	atom	deprotonation enthalpy (kcal/mol)
C#CC(=O)c1ccc(CNc2nccc(C(=O)[O-])n2)cc1	O	333.8
C#CC(=O)c1ccc(C[N-]c2nccc(C(=O)O)n2)cc1	N	338.7
[C-]#CC(=O)c1ccc(CNc2nccc(C(=O)O)n2)cc1	C	354.3

C#CC(C(N)=O)(c1ccc(C(=O)O)cn1)[N+](=O)[O-]

ion formed	atom	deprotonation enthalpy (kcal/mol)
C#CC(C(N)=O)(c1ccc(C(=O)[O-])cn1)[N+](=O)[O-]	O	324.6
C#CC(C([NH-])=O)(c1ccc(C(=O)O)cn1)[N+](=O)[O-]	N	338.4
[C-]#CC(C(N)=O)(c1ccc(C(=O)O)cn1)[N+](=O)[O-]	C	349.5

C#CC(C(N)=O)n1nc(C#N)c(C(COC(F)(F)F)NC)n1

ion formed	atom	deprotonation enthalpy (kcal/mol)
C#C[C-](C(N)=O)n1nc(C#N)c(C(COC(F)(F)F)NC)n1	C	331.0
C#CC(C([NH-])=O)n1nc(C#N)c(C(COC(F)(F)F)NC)n1	N	338.8
[C-]#CC(C(N)=O)n1nc(C#N)c(C(COC(F)(F)F)NC)n1	C	349.7
C#CC(C(N)=O)n1nc(C#N)c(C(COC(F)(F)F)[N-]C)n1	N	363.7